## Calculated bond lengths and angles of c1cc2c(c(OC[C@H]3SC[C@H]4CCC[C@@H]43)c1)CCCC2 (isolated molecules, atoms numbered as in the SMILES, hydrogens last)

bond,length (Å)
C1:C2,1.382
C2:C3,1.400
C3:C4,1.393
C4:C5,1.406
C5-O6,1.365
O6-C7,1.418
C7-C8,1.511
C8-S9,1.843
S9-C10,1.836
C10-C11,1.514
C11-C12,1.522
C12-C13,1.554
C13-C14,1.555
C14-C15,1.523
C5:C16,1.388
C4-C17,1.509
C17-C18,1.523
C18-C19,1.521
C19-C20,1.522
C16:C1,1.395
C20-C3,1.510
C15-C8,1.515
C15-C11,1.520

angle,value (degrees)
C2-C1-C16,120.4
C1-C2-C3,120.6
C2-C3-C4,119.8
C2-C3-C20,119.2
C4-C3-C20,121.0
C3-C4-C5,118.7
C3-C4-C17,122.4
C5-C4-C17,118.8
C4-C5-O6,114.9
C4-C5-C16,121.5
O6-C5-C16,123.6
C5-O6-C7,117.5
O6-C7-C8,106.6
C7-C8-S9,109.1